## Cube of single atoms of Br and K, K16Br2, computed

Start (Å):
K 2.91 0.01 -0.01
K 5.63 -0.02 -0.10
K 6.03 2.46 0.04
K 6.00 5.39 -0.03
K 3.75 5.97 -0.03
K 0.90 5.92 -0.03
K 0.02 4.18 0.01
K -0.06 -0.09 4.35
K 4.07 -0.08 5.93
K 6.06 0.92 6.10
K 6.05 3.79 5.92
K 5.43 6.00 6.05
K 2.47 6.06 5.93
K 0.12 5.67 5.99
K -0.01 2.88 6.10
Br 5.92 0.04 3.03
K 6.02 5.97 3.01
Br 0.04 6.02 3.03

Relaxed: K16Br2
Energy released: 522 kcal/mol, ±2%

Heated to 2200 K, 1.5 ps at each temperature: K13Br2, K2 and K

* * *

## Fish of single atoms of C, C15

Start (Å):
C (4.46, -0.00, -0.04); C (3.06, 0.77, 0.06); C (1.60, 1.40, 0.06); C (0.16, 2.13, 0.01); C (-1.00, 1.33, -0.12); C (-2.07, 0.29, -0.16); C (-3.29, -0.80, -0.00); C (-4.40, -1.59, -0.01); C (-4.44, 0.06, 0.09); C (-4.44, 1.55, -0.18); C (-3.45, 0.82, -0.04); C (-1.04, -1.33, 0.13); C (0.29, -2.09, -0.02); C (1.57, -1.41, -0.05); C (3.03, -0.69, -0.03)

Relaxed: C15
Energy released: 445 kcal/mol, ±2%

Relaxed positions (Å):
C 1.25 -2.53 0.06
C 0.47 -1.46 0.03
C -0.26 -0.47 -0.00
C -1.07 0.61 -0.04
C -1.80 1.59 -0.07
C -2.64 2.71 -0.10
C -4.04 2.75 -0.10
C -4.99 3.67 -0.13
C -4.14 4.69 -0.17
C -2.92 5.23 -0.19
C -2.30 4.06 -0.15
C 4.26 -6.68 0.18
C 3.49 -5.63 0.16
C 2.74 -4.59 0.13
C 1.98 -3.54 0.09

* * *

## Fish of single atoms of Li, Li14

Start (Å):
Li (2.71, 0.67, 0.07); Li (1.45, 1.33, 0.06); Li (0.27, 1.92, 0.00); Li (-0.88, 1.15, -0.01); Li (-1.87, 0.37, 0.08); Li (-3.07, -0.62, -0.03); Li (-4.01, -1.38, -0.01); Li (-3.89, 0.10, 0.02); Li (-3.84, 1.47, 0.03); Li (-3.03, 0.63, -0.01); Li (-0.91, -1.15, -0.07); Li (0.19, -1.79, 0.07); Li (1.43, -1.33, 0.18); Li (2.64, -0.68, -0.09)

Relaxed: Li14
Energy released: 5463 kJ/mol, ±2%

Relaxed positions (Å):
Li (2.99, -0.19, 0.77); Li (1.89, 1.08, -1.82); Li (1.27, 2.10, 1.45); Li (-1.08, 2.42, -0.75); Li (-1.94, 0.87, 1.76); Li (-1.84, -1.89, 0.36); Li (-3.88, -2.02, -1.83); Li (-4.44, -0.77, 1.37); Li (-4.04, 2.60, 0.51); Li (-3.03, 0.36, -0.73); Li (-0.98, -0.72, -2.35); Li (0.60, -1.07, 2.31); Li (0.27, 0.11, -0.00); Li (1.42, -2.17, -0.74)

Heated to 2200 K, 1.5 ps at each temperature: 2 Li5, Li2 and 2 Li

* * *

## Ladder of single atoms of Al and O, Al8O9

Start (Å):
O -0.01 -0.00 0.03
Al -0.07 1.77 -0.00
O 0.01 3.55 0.14
Al -0.08 5.32 0.07
O 0.03 6.99 -0.05
Al -0.02 8.69 0.05
O 0.03 10.55 -0.09
Al 3.71 0.02 -0.01
O 3.58 1.69 0.03
Al 3.61 3.52 0.00
O 3.64 5.22 -0.00
Al 3.74 6.89 0.04
O 3.66 8.72 0.04
Al 3.68 10.47 -0.02
O 1.91 1.98 -0.02
Al 1.68 5.56 -0.01
O 1.78 8.89 0.06

Relaxed: Al8O9
Energy released: 699 kcal/mol, ±2%

Relaxed positions (Å):
O (1.15, 1.75, 0.60); Al (0.68, 3.18, -0.14); O (-0.79, 3.94, -0.37); Al (-0.80, 5.55, -0.99); O (-1.30, 6.91, -0.05); Al (0.09, 7.65, 0.54); O (1.00, 8.95, 1.11); Al (2.73, 1.23, 0.97); O (3.94, 2.36, 0.55); Al (3.75, 3.87, -0.17); O (4.74, 5.20, -0.40); Al (4.02, 6.69, -0.91); O (3.88, 8.05, 0.07); Al (2.54, 8.06, 1.17); O (2.08, 4.06, -0.72); Al (1.71, 5.84, -1.33); O (1.48, 6.57, 0.34)

* * *

## Ladder of single atoms of H, O and Si, Si6H4O6

Start (Å):
O (-0.00, 1.45, 0.00); Si (0.03, 2.87, 0.04); O (0.04, 4.24, -0.01); H (0.05, 5.69, -0.09); O (0.07, 7.15, 0.06); Si (-0.02, 8.52, -0.01); O (2.88, -0.00, -0.08); Si (2.96, 1.31, 0.07); H (3.00, 2.81, -0.03); H (2.93, 4.19, -0.06); O (2.93, 5.66, -0.04); Si (3.05, 7.10, 0.00); O (2.95, 8.44, 0.02); Si (1.45, 1.51, 0.01); H (1.43, 4.39, 0.08); Si (1.45, 7.17, -0.07)

Relaxed: 2 Si3HO3 and H2 (hydrogen)
Energy released: 4545 kJ/mol, ±2%

Relaxed positions (Å):
O (0.84, 1.90, 1.11); Si (-0.57, 2.63, 0.73); O (-0.00, 4.08, 0.15); H (-0.67, 4.74, -0.10); O (-1.18, 6.41, -0.64); Si (-1.95, 7.39, -1.72); O (2.90, 0.41, 1.43); Si (3.91, 0.61, 0.16); H (5.49, 4.36, 0.46); H (5.23, 4.92, 0.05); O (2.25, 5.41, -0.67); Si (2.06, 6.99, -0.86); O (3.14, 7.99, -1.21); Si (2.35, 1.98, 1.81); H (1.49, 4.87, -0.35); Si (-0.09, 7.82, -0.46)

Heated to 2200 K, 1.5 ps at each temperature: Si6H2O6 and H2 (hydrogen)

* * *

## Spiral of single atoms of H, H28

Start (Å):
H (-0.94, -0.12, 0.19); H (-0.72, -0.88, 0.08); H (0.13, -1.33, -0.05); H (0.90, -1.07, -0.10); H (1.66, -0.57, -0.05); H (1.81, 0.39, 0.15); H (1.55, 1.20, -0.05); H (0.83, 1.83, 0.19); H (0.07, 2.10, -0.06); H (-0.92, 2.11, -0.03); H (-1.75, 1.67, -0.05); H (-2.22, 0.97, 0.03); H (-2.62, 0.31, 0.02); H (-2.65, -0.60, 0.08); H (-2.30, -1.64, 0.01); H (-1.74, -2.33, 0.03); H (-1.02, -2.77, 0.01); H (-0.19, -3.05, -0.02); H (0.70, -3.01, 0.10); H (1.66, -2.85, 0.06); H (2.46, -2.21, 0.07); H (2.98, -1.68, 0.01); H (3.41, -0.81, -0.03); H (3.58, 0.16, -0.01); H (3.47, 1.05, 0.02); H (3.13, 1.97, -0.03); H (2.64, 2.59, 0.03); H (1.94, 3.33, 0.04)

Relaxed: 14 H2
Energy released: 2053 kJ/mol, ±2%

Relaxed positions (Å):
H (-1.90, 0.68, 0.93); H (-1.73, -0.02, 0.76); H (0.66, -2.50, -0.12); H (1.31, -2.16, -0.14); H (3.21, 0.02, 0.35); H (2.87, 0.68, 0.45); H (1.61, 3.01, 0.15); H (1.01, 3.46, 0.12); H (-1.46, 4.40, -0.41); H (-2.20, 4.30, -0.44); H (-4.71, 3.11, -0.38); H (-5.13, 2.50, -0.31); H (-6.48, 0.06, -0.30); H (-6.56, -0.68, -0.26); H (-4.86, -3.22, -0.05); H (-4.37, -3.78, -0.05); H (-1.92, -5.46, -0.08); H (-1.23, -5.74, -0.05); H (1.61, -5.92, 0.20); H (2.35, -5.85, 0.22); H (4.88, -4.26, 0.13); H (5.42, -3.75, 0.07); H (6.56, -0.96, -0.07); H (6.65, -0.23, -0.12); H (6.14, 2.48, -0.11); H (5.86, 3.17, -0.09); H (4.20, 5.34, 0.07); H (4.08, 6.06, 0.17)